Conformers (calculated, gas phase, atoms numbered as in the SMILES, hydrogens last, machine-learned potential, ±0.4 kJ/mol)

C=CN1CCO[C@H](C(N)=O)C1:

conformer	shape	relative energy (kJ/mol)
1	C1-C2-N3-C4 -9°; O6-C7-C8-N9 5°; C7-C8-N9-H20 -3°	0.00
2	C1-C2-N3-C4 143°; O6-C7-C8-N9 5°; C7-C8-N9-H20 -179°	0.87
3	C1-C2-N3-C4 8°; O6-C7-C8-N9 4°; C7-C8-N9-H20 -178°	20.71

C#CC[C@H]1COC(=O)[C@H]1C=C:

conformer	shape	relative energy (kJ/mol)
1	C2-C3-C4-C5 -179°; C7-C9-C10-C11 6°	0.00
2	C2-C3-C4-C5 66°; C7-C9-C10-C11 5°	0.38
3	C2-C3-C4-C5 -56°; C7-C9-C10-C11 -129°	1.69
4	C2-C3-C4-C5 61°; C7-C9-C10-C11 -123°	1.97
5	C2-C3-C4-C5 -54°; C7-C9-C10-C11 9°	6.14

CS[C@H]1CCC[C@@H](C)O1:

conformer	shape	relative energy (kJ/mol)
1	C1-S2-C3-C4 175°; S2 on C3 equatorial; C8 on C7 equatorial	0.00
2	C1-S2-C3-C4 -63°; S2 on C3 equatorial; C8 on C7 equatorial	3.80
3	C1-S2-C3-C4 74°; S2 on C3 equatorial; C8 on C7 equatorial	11.87
4	C1-S2-C3-C4 176°	20.81
5	C1-S2-C3-C4 173°	21.66